# Geometry, computed (gas phase, Å, at the energy minimum)

36
C11H18N6O
C -0.3368 3.2843 0.9654
H -0.2587 -1.3550 4.4652
C -1.1150 -1.4647 -3.6057
H 2.7140 1.6534 -1.0254
H -0.8720 4.2116 0.8823
O -1.3711 -2.7833 3.4477
C 0.4609 -0.2617 -2.5299
H -2.0143 -1.1161 4.5048
N 0.1924 1.3124 0.8042
C -0.2109 -1.5210 -2.5725
H 2.3144 -0.1861 0.2194
C 0.1072 -0.9313 1.7783
H -1.0193 0.4740 2.9679
N -1.0206 -0.2382 -4.1868
H 1.1117 2.1953 -1.5633
H -1.8080 -2.2036 -3.9652
H 0.0474 -1.9842 1.5030
C 1.4219 -0.4811 -0.3326
H -1.4291 -3.3465 4.2202
C -0.0708 0.5182 -3.5363
N -0.7806 2.1400 0.4592
C 0.1851 -0.1181 0.4949
H -1.5688 0.0771 -4.9622
H -2.0109 -0.6714 2.0735
H 1.4391 -1.5684 -0.4191
C -1.0877 -0.5681 2.6479
N 0.8470 3.1547 1.5921
H 0.1476 1.5243 -3.8409
H -0.7132 -0.2588 -0.1055
H -0.0489 -2.3710 -1.9329
N 1.1682 1.8842 1.4801
C -1.1793 -1.4408 3.8791
C 1.9203 1.4759 -1.7472
H 2.3141 1.6602 -2.7469
H 1.0328 -0.7917 2.3428
N 1.4917 0.0955 -1.6556
SMILES: CN(C[C@@H](CCCO)n1ncnn1)c1cc[nH]c1